# Reaction energies (calculated, isolated molecules, 298.15 K, ±3 kJ/mol)

| reaction | type | heat of reaction (kJ/mol) | Gibbs energy of reaction (kJ/mol) | log10 K |
| --- | --- | --- | --- | --- |
| C=CC1CCCNC1 + ClCl (chlorine) -> C=CC1CNCC(Cl)C1 + Cl (hydrogen chloride) | chlorination of a saturated carbon | -134 | -132 | 23.1 |
| C=CC1CCCNC1 + ClCl (chlorine) -> C=CC1CCC(Cl)NC1 + Cl (hydrogen chloride) | chlorination of a saturated carbon | -148 | -144 | 25.3 |
| C=CC1CCNC(O)S1 + ClCl (chlorine) -> C=CC1SC(O)NCC1Cl + Cl (hydrogen chloride) | chlorination of a saturated carbon | -128 | -126 | 22.0 |
| C=CC1CCNC(O)S1 + O (water) -> CC(O)C1CCNC(O)S1 | addition of water to the C=C bond | -54 | -5 | 0.9 |
| C=CC1CCOC1NO + O (water) -> CC(O)C1CCOC1NO | addition of water to the C=C bond | -59 | -10 | 1.7 |
| C=CC1CCOC1NO + BrBr (bromine) -> ONC1OCCC1C(Br)CBr | addition of bromine to the C=C bond | -126 | -77 | 13.4 |
| C=CC1CCOCS1 + ClCl (chlorine) -> C=CC1CCOC(Cl)S1 + Cl (hydrogen chloride) | chlorination of a saturated carbon | -129 | -127 | 22.2 |
| C=CC1CCOCS1 + Cl (hydrogen chloride) -> ClCCC1CCOCS1 | addition of hydrogen chloride to the C=C bond | -66 | -20 | 3.5 |
| C=CC1CCSC(C)C1 + OO (hydrogen peroxide) -> C=CC1CCS(=O)C(C)C1 + O (water) | oxidation of the sulfur atom with hydrogen peroxide | -222 | -216 | 37.8 |
| C=CC1CCSC(C)C1 + Br (hydrogen bromide) -> CC1CC(CCBr)CCS1 | addition of hydrogen bromide to the C=C bond | -71 | -25 | 4.3 |
| C=CC1CCSCC1 + OO (hydrogen peroxide) -> C=CC1CCS(=O)CC1 + O (water) | oxidation of the sulfur atom with hydrogen peroxide | -221 | -215 | 37.7 |
| C=CC1CCSCC1 + Br (hydrogen bromide) -> CC(Br)C1CCSCC1 | addition of hydrogen bromide to the C=C bond | -79 | -32 | 5.6 |
| C=CC1CNCO1 + Br (hydrogen bromide) -> BrCCC1CNCO1 | addition of hydrogen bromide to the C=C bond | -74 | -30 | 5.2 |
| C=CC1CNCO1 + C=CC=C (1,3-butadiene) -> C1=CCC(C2CNCO2)CC1 | Diels-Alder reaction with 1,3-butadiene | -168 | -106 | 18.6 |
| C=CC1CNCSC1 + Cl (hydrogen chloride) -> ClCCC1CNCSC1 | addition of hydrogen chloride to the C=C bond | -60 | -14 | 2.5 |
| C=CC1CNCSC1 + OO (hydrogen peroxide) -> C=CC1CNCS(=O)C1 + O (water) | oxidation of the sulfur atom with hydrogen peroxide | -221 | -215 | 37.7 |